Bond dissociation enthalpy by substituent (computed, isolated molecules, 298.15 K, ±0.6 kcal/mol)

| substituent | molecule | product | bond dissociation enthalpy (kcal/mol) |
| --- | --- | --- | --- |
| ethyl | CCCC(=O)OCCc1ccccc1 | CCCC([O])=O + [CH2]Cc1ccccc1 | 90.3 |
| hydroxy | O=C(CO)OCCc1ccccc1 | [O]C(=O)CO + [CH2]Cc1ccccc1 | 93.7 |
| chloro | O=C(CCl)OCCc1ccccc1 | [O]C(=O)CCl + [CH2]Cc1ccccc1 | 91.3 |
| methoxy | COCC(=O)OCCc1ccccc1 | COCC([O])=O + [CH2]Cc1ccccc1 | 91.4 |
| azidocarbonyl | [N-]=[N+]=NC(=O)CC(=O)OCCc1ccccc1 | [N-]=[N+]=NC(=O)CC([O])=O + [CH2]Cc1ccccc1 | 94.1 |